Computed enthalpies of isomers of C8H9N5O3S2 (isolated molecules, 298.15 K, ±0.012 eV)

isomer: enthalpy above the lowest of these (eV)
CS[C@](O)(c1nnon1)c1nc(C)c(/C=N/O)s1: 0.000
CS[C@](O)(c1nnon1)c1nc(C)c(/C=N\O)s1: 0.023